Isomers (computed, gas phase, 298.15 K)

C7H13NSi (±0.008 eV):

isomer: enthalpy above the lowest of these (eV)
N#C[C@@H]1CC[C@H]([SiH3])CC1: 0.000
N#C[C@@H]1CC[C@@H]([SiH3])CC1: 0.002

C5H3N3O2 (±0.009 eV):

C#Cc1nc(/C=N/O)no1: 0.000
C#Cc1nc(/C=N\O)no1: 0.077

C13H20N2O6 (±0.013 eV):

COC(=O)[C@](C)(Oc1cnc(CO)[nH]1)[C@@H](C)[C@@H](O)CC=O: 0.000
COC(=O)[C@](C)(Oc1cnc(CO)[nH]1)[C@@H](C)[C@H](O)CC=O: 0.045
COC(=O)[C@](C)(Oc1cnc(CO)[nH]1)[C@H](C)[C@H](O)CC=O: 0.049
COC(=O)[C@](C)(Oc1cnc(CO)[nH]1)[C@H](C)[C@@H](O)CC=O: 0.072

C9H13NO4 (±0.01 eV):

CC(=O)O[C@H]1C(=O)NC(=O)[C@@H]1C(C)C: 0.000
CC(=O)O[C@H]1C(=O)NC(=O)[C@H]1C(C)C: 0.055

C12H16N4S2 (±0.012 eV):

c1ncc2c(n1)CS[C@H](/N=N/[C@@H]1CCS1)CCC2: 0.000
c1ncc2c(n1)CS[C@H](/N=N/[C@H]1CCS1)CCC2: 0.034

C6H14OSi (±0.016 eV):

C/C=C\O[Si](C)(C)C: 0.000
C=C[C@H](O)[Si](C)(C)C: 1.374
CCC[SiH2]CC(C)=O: 1.376
C[Si](C)(C)[C@H]1CCO1: 1.914
CC(C)C[C@H]([SiH3])C=O: 1.981
C=CCC[C@H]([SiH3])CO: 2.746

C15H13N (±0.03 eV):

Cc1c[nH]c2cc(-c3ccccc3)ccc12: 0.000
Cc1ccc2c(-c3ccccc3)c[nH]c2c1: 0.005

C7H11NO3 (±0.009 eV):

CC/C=C/C(=O)OCC(N)=O: 0.000
CC/C=C\C(=O)OCC(N)=O: 0.079